Enthalpies of isomers (computed, isolated molecules, 298.15 K, from a machine-learned potential, ±0.3 kcal/mol):

C16H22BrN3OS2

isomer	ΔH relative to the lowest isomer listed (kcal/mol)
C=Cc1nnc2c(n1)C[C@@H]([C@@H](O)[C@]1(C)CSC[C@@H](Br)C1)SCC2	0.0
C=Cc1nnc2c(n1)C[C@@H]([C@@H](O)[C@]1(C)CSC[C@H](Br)C1)SCC2	0.8
C=Cc1nnc2c(n1)C[C@@H]([C@@H](O)[C@@]1(C)CSC[C@@H](Br)C1)SCC2	0.8
C=Cc1nnc2c(n1)C[C@@H]([C@H](O)[C@@]1(C)CSC[C@@H](Br)C1)SCC2	0.2

C16H22N4O3

isomer	ΔH relative to the lowest isomer listed (kcal/mol)
NN[C@@]1(NC(=O)c2cccc(C(=O)O)c2)NC[C@@H]2CCCC[C@H]21	1.4
NN[C@@]1(NC(=O)c2cccc(C(=O)O)c2)NC[C@@H]2CCCC[C@@H]21	0.2
NN[C@@]1(NC(=O)c2cccc(C(=O)O)c2)NC[C@H]2CCCC[C@H]21	3.5
NN[C@@]1(NC(=O)c2cccc(C(=O)O)c2)NC[C@H]2CCCC[C@@H]21	0.0